Conformers (computed, isolated molecules, atoms numbered as in the SMILES, hydrogens last, ±0.004 eV)

**C=C(C)/C=C/C(=O)O**

conformer	shape	ΔE (eV)
1	C1-C2-C4-C5 -180°; C4-C5-C6-O7 0°; C5-C6-O8-H16 180°	0.000
2	C1-C2-C4-C5 -180°; C4-C5-C6-O7 -179°; C5-C6-O8-H16 -180°	0.014
3	C1-C2-C4-C5 -34°; C4-C5-C6-O7 0°; C5-C6-O8-H16 180°	0.141
4	C1-C2-C4-C5 -35°; C4-C5-C6-O7 -180°; C5-C6-O8-H16 180°	0.155
5	C1-C2-C4-C5 180°; C4-C5-C6-O7 -1°; C5-C6-O8-H16 0°	0.234

**C=C(C)/C=C\C(=O)O**

conformer	shape	ΔE (eV)
1	C1-C2-C4-C5 171°; C4-C5-C6-O7 -30°; C5-C6-O8-H16 177°	0.000
2	C1-C2-C4-C5 -177°; C4-C5-C6-O7 -118°; C5-C6-O8-H16 178°	0.065
3	C1-C2-C4-C5 -56°; C4-C5-C6-O7 -11°; C5-C6-O8-H16 179°	0.067
4	C1-C2-C4-C5 57°; C4-C5-C6-O7 -149°; C5-C6-O8-H16 179°	0.080
5	C1-C2-C4-C5 -63°; C4-C5-C6-O7 -180°; C5-C6-O8-H16 6°	0.128